# Conformers, computed (isolated molecules, atoms numbered as in the SMILES, hydrogens last, machine-learned potential, ±0.4 kJ/mol)

## COC(=O)c1nc2ccc(C(N)=O)cc2[nH]1

| conformer | shape | ΔE (kJ/mol) |
| --- | --- | --- |
| 1 | C1-O2-C3-O4 0°; O2-C3-C5-N6 1°; C9-C10-C11-N12 19°; C10-C11-N12-H22 172° | 0.00 |
| 2 | C1-O2-C3-O4 0°; O2-C3-C5-N6 0°; C9-C10-C11-N12 159°; C10-C11-N12-H22 -172° | 3.13 |
| 3 | C1-O2-C3-O4 0°; O2-C3-C5-N6 -180°; C9-C10-C11-N12 19°; C10-C11-N12-H22 172° | 7.94 |
| 4 | C1-O2-C3-O4 0°; O2-C3-C5-N6 -180°; C9-C10-C11-N12 -158°; C10-C11-N12-H22 172° | 12.00 |

## COC(=O)c1nc2ccc(C3CC3)cc2[nH]1

| conformer | shape | ΔE (kJ/mol) |
| --- | --- | --- |
| 1 | C1-O2-C3-O4 0°; O2-C3-C5-N6 0°; C9-C10-C11-C12 -35° | 0.00 |
| 2 | C1-O2-C3-O4 0°; O2-C3-C5-N6 0°; C9-C10-C11-C12 145° | 1.02 |
| 3 | C1-O2-C3-O4 0°; O2-C3-C5-N6 0°; C9-C10-C11-C12 76° | 3.20 |
| 4 | C1-O2-C3-O4 0°; O2-C3-C5-N6 -180°; C9-C10-C11-C12 -35° | 8.48 |
| 5 | C1-O2-C3-O4 0°; O2-C3-C5-N6 -180°; C9-C10-C11-C12 144° | 9.59 |